## Bond strengths (computed, gas phase, 298.15 K, ±0.4 kcal/mol)

### CC(=O)C(C)=O

bond,radicals formed,bond dissociation enthalpy (kcal/mol)
C-C,C[C]=O (acetyl radical) + C[C]=O (acetyl radical),73.5
C-C,[CH3] (methyl radical) + CC(=O)[C]=O,84.9
C-H,[CH2]C(=O)C(C)=O + [H] (hydrogen atom),95.1

### CC(=O)C(F)(F)F

bond,radicals formed,bond dissociation enthalpy (kcal/mol)
C-C,C[C]=O (acetyl radical) + F[C](F)F,84.5
C-C,[CH3] (methyl radical) + O=[C]C(F)(F)F,89.3
C-H,[CH2]C(=O)C(F)(F)F + [H] (hydrogen atom),96.0
C-F,CC(=O)[C](F)F + [F] (fluorine atom),117.6

### CC(=O)C(N)=O

bond,radicals formed,bond dissociation enthalpy (kcal/mol)
C-C,C[C]=O (acetyl radical) + N[C]=O,79.7
C-C,[CH3] (methyl radical) + NC(=O)[C]=O,89.9
C-H,[CH2]C(=O)C(N)=O + [H] (hydrogen atom),94.9
C-N,CC(=O)[C]=O + [NH2] (amino radical),101.5
N-H,CC(=O)C([NH])=O + [H] (hydrogen atom),117.1

### CC(=O)CB(O)O

bond,radicals formed,bond dissociation enthalpy (kcal/mol)
C-C,C[C]=O (acetyl radical) + [CH2]B(O)O,84.4
C-C,[CH3] (methyl radical) + O=[C]CB(O)O,86.2
C-H,CC(=O)[CH]B(O)O + [H] (hydrogen atom),92.1
C-H,[CH2]C(=O)CB(O)O + [H] (hydrogen atom),96.4
C-B,[CH2]C(C)=O + O[B]O,103.2
O-H,CC(=O)CB([O])O + [H] (hydrogen atom),116.2
B-O,CC(=O)C[B]O + [OH] (hydroxyl radical),150.4